Calculated bond strengths (gas phase, 298.15 K, machine-learned potential, ±0.5 kcal/mol)

O=C1CC(F)CCN1F:

| bond | radicals formed | bond dissociation enthalpy (kcal/mol) |
| --- | --- | --- |
| C-F | O=C1C[CH]CCN1F + fluorine atom, [F] | 114.0 |
| F-N | O=C1CC(F)CC[N]1 + fluorine atom, [F] | 71.8 |
| C-H | O=C1[CH]C(F)CCN1F + hydrogen atom, [H] | 97.3 |
| C-H | O=C1C[C](F)CCN1F + hydrogen atom, [H] | 99.5 |
| C-H | O=C1CC(F)[CH]CN1F + hydrogen atom, [H] | 102.2 |
| C-H | O=C1CC(F)C[CH]N1F + hydrogen atom, [H] | 95.8 |

Cc1cc(Br)ccc1S(C)(=O)=O:

| bond | radicals formed | bond dissociation enthalpy (kcal/mol) |
| --- | --- | --- |
| C-C | methyl radical, [CH3] + CS(=O)(=O)c1[c]cc(Br)cc1 | 104.3 |
| C-Br | Cc1c[c]ccc1S(C)(=O)=O + bromine atom, [Br] | 81.9 |
| C-S | Cc1[c]ccc(Br)c1 + C[S](=O)=O | 81.7 |
| C-S | Cc1cc(Br)ccc1[S](=O)=O + methyl radical, [CH3] | 71.5 |
| C-H | [CH2]c1cc(Br)ccc1S(C)(=O)=O + hydrogen atom, [H] | 90.0 |
| C-H | Cc1[c]c(Br)ccc1S(C)(=O)=O + hydrogen atom, [H] | 114.1 |
| C-H | Cc1cc(Br)[c]cc1S(C)(=O)=O + hydrogen atom, [H] | 114.8 |
| C-H | Cc1cc(Br)c[c]c1S(C)(=O)=O + hydrogen atom, [H] | 113.8 |
| C-H | [CH2]S(=O)(=O)c1ccc(Br)cc1C + hydrogen atom, [H] | 103.9 |